# Calculated geometry (isolated molecules, Å, at the energy minimum)

11
C4H5NS
C 0.997 0.225 0.575
H -1.376 -0.555 -1.849
C -0.984 -0.545 -0.838
H -0.808 -1.569 -0.499
C 0.086 0.451 1.698
H 1.788 0.969 0.587
H 1.456 -0.759 0.707
N -0.654 0.630 2.568
S 0.932 1.028 -2.023
C 0.286 0.240 -0.767
H -1.723 -0.114 -0.160

Structure: CC(=S)CC#N

23
C8H11NO3
C -0.609 1.438 -1.148
H -1.500 -1.543 1.913
C -1.311 -1.311 -0.135
H 0.201 1.724 1.339
C 0.733 0.994 -0.598
C 1.249 -1.543 1.238
O -1.496 1.840 -0.424
N -1.392 -1.732 -1.209
C -1.154 -0.780 1.219
H 0.106 1.763 -3.145
C 0.793 0.909 0.922
O 2.314 -1.445 0.689
H -1.785 0.102 1.314
O 0.766 -2.718 1.688
H -0.848 0.301 -2.912
C -0.769 1.355 -2.639
H 0.342 -0.282 2.629
H 1.458 1.733 -0.951
C 0.304 -0.399 1.542
H 1.022 0.058 -1.078
H 1.416 -3.392 1.453
H -1.667 1.878 -2.950
H 1.825 1.049 1.241

Structure: CC(=O)CC[C@@H](CC#N)C(=O)O

24
C11H9F3O
C 2.977 0.154 1.397
H -0.682 2.089 0.588
F -3.770 -0.614 -2.587
H 1.971 1.896 0.739
F -2.084 -1.544 -3.544
C -0.266 -0.005 0.806
H -0.018 -2.136 0.734
C -0.805 1.103 0.157
H 3.906 -0.399 1.427
H -0.068 -0.340 2.913
H 0.592 1.202 2.354
H 3.761 1.784 0.319
C 2.897 1.342 0.793
O 1.987 -1.654 2.498
C -0.437 -1.269 0.240
H -1.257 -2.401 -1.387
F -2.346 0.593 -3.653
C -1.132 -1.421 -0.951
C 1.839 -0.535 2.046
C -1.505 0.959 -1.034
C 0.483 0.146 2.109
C -2.462 -0.468 -2.846
H -1.919 1.824 -1.532
C -1.664 -0.305 -1.588

Structure: C=CC(=O)Cc1ccc(C(F)(F)F)cc1

42
C14H26O2
H 2.641 0.485 -3.035
H -0.405 -2.223 0.887
H 0.540 2.789 3.310
H -2.497 -1.865 0.830
H -0.227 2.215 -1.150
H 0.892 3.073 -0.128
C 1.700 0.651 -2.506
C 0.198 -1.334 1.084
H 1.592 0.712 0.745
C 1.249 -0.645 -1.836
H 1.291 -1.451 -2.571
H -1.923 0.446 1.508
O 0.640 -2.275 3.276
H -0.811 -0.827 2.936
H 1.220 -1.594 0.799
H -0.660 0.286 -1.837
C -0.185 -0.539 -1.294
H -0.665 -2.651 -1.117
H 0.055 -3.001 3.051
H -2.070 0.997 -0.141
H -2.884 -0.740 -1.971
C 0.578 1.073 0.515
H -0.938 -1.967 -2.702
H -3.731 -0.749 0.303
C 0.712 2.109 -0.605
C -2.505 -1.514 -1.297
H -3.099 -2.411 -1.483
C 1.031 2.388 2.427
H 2.772 1.656 -0.942
C 0.185 -1.113 2.589
C -0.296 -0.167 0.206
H 2.082 2.725 -2.142
C 1.880 1.828 -1.553
C -1.038 -1.763 -1.633
C -1.781 0.140 0.475
H 1.953 -0.920 -1.047
O 0.059 1.680 1.697
H 0.870 -0.323 2.882
H 0.959 0.914 -3.267
C -2.692 -1.040 0.141
H 1.848 1.728 2.740
H 1.459 3.217 1.856

Structure: CO[C@@H]1CCCC[C@H]2CCCC[C@@]21CCO

23
C9H9NO3S
H 2.426 1.805 2.520
H -0.062 -1.837 2.673
C -1.677 -0.019 -2.734
O -1.352 2.290 -2.698
C -1.662 -1.020 -1.601
H 3.370 0.752 3.597
N -2.015 1.365 -2.254
O -2.948 1.467 -1.478
H 0.375 0.802 -1.472
C 0.256 0.207 -0.577
C -0.846 -1.503 0.704
H -1.622 -2.249 0.789
C 0.017 -1.279 1.751
H 3.538 0.590 1.836
C -0.746 -0.764 -0.489
H -0.716 0.060 -3.234
S -2.617 -2.336 -1.727
H -2.453 -0.281 -3.446
C 1.022 -0.309 1.641
C 2.846 0.807 2.650
O 1.821 -0.171 2.719
C 1.141 0.436 0.470
H 1.905 1.188 0.360

Structure: COc1ccc(C(=S)C[N+](=O)[O-])cc1